Computed conformers (isolated molecules, atoms numbered as in the SMILES, hydrogens last, from a machine-learned potential, ±0.4 kJ/mol):

C=C/C(Cc1ccc(C#N)cc1)=N\C:

conformer: shape, ΔE (kJ/mol)
- 1: C1-C2-C3-C4 0°; C2-C3-C4-C5 -76°; C3-C4-C5-C6 131°, 0.00
- 2: C1-C2-C3-C4 2°; C2-C3-C4-C5 180°; C3-C4-C5-C6 90°, 4.75

C=C/C(Cc1ccc(C)cc1)=N/C:

- 1: C1-C2-C3-C4 3°; C2-C3-C4-C5 -79°; C3-C4-C5-C6 151°, 0.00
- 2: C1-C2-C3-C4 7°; C2-C3-C4-C5 -103°; C3-C4-C5-C6 37°, 0.93
- 3: C1-C2-C3-C4 -8°; C2-C3-C4-C5 104°; C3-C4-C5-C6 156°, 1.54
- 4: C1-C2-C3-C4 -172°; C2-C3-C4-C5 -68°; C3-C4-C5-C6 137°, 9.22
- 5: C1-C2-C3-C4 170°; C2-C3-C4-C5 -109°; C3-C4-C5-C6 -139°, 10.85

C=C/C(Cc1ccc(F)cc1)=N/C:

- 1: C1-C2-C3-C4 -1°; C2-C3-C4-C5 78°; C3-C4-C5-C6 31°, 0.00
- 2: C1-C2-C3-C4 178°; C2-C3-C4-C5 66°; C3-C4-C5-C6 -137°, 9.10
- 3: C1-C2-C3-C4 167°; C2-C3-C4-C5 -106°; C3-C4-C5-C6 44°, 10.80
- 4: C1-C2-C3-C4 -173°; C2-C3-C4-C5 105°; C3-C4-C5-C6 144°, 11.00
- 5: C1-C2-C3-C4 179°; C2-C3-C4-C5 106°; C3-C4-C5-C6 139°, 11.18